Reaction enthalpies from bond strengths (calculated, isolated molecules, 298.15 K, bond dissociation enthalpies in kJ/mol, ±3 kJ/mol)

COC(=O)c1cccc(NCSC)c1 + ClCl → CSCNc1cccc(Cl)c1 + COC(=O)Cl: ΔH -72 kJ/mol
  broken: C-C in COC(=O)c1cccc(NCSC)c1 451, Cl-Cl in ClCl 242
  formed: C-Cl in CSCNc1cccc(Cl)c1 405, C-Cl in COC(=O)Cl 360